Computed positions (bohr) and forces (hartree/bohr, ±0.00018), a distorted molecule. Atoms in the order of the SMILES, hydrogens last

# C=NC(=O)CCC#N

Energy above the relaxed shape: 0.0969 hartree

14
positions, forces
C 0.418 2.560 4.336 -0.0008 0.0165 0.0172
N -0.026 0.310 3.537 -0.0268 0.0603 0.1238
C 0.944 -0.360 1.441 -0.0764 -0.0587 -0.1117
O 2.922 -0.014 0.606 0.1246 0.0230 -0.0225
C -0.991 -1.666 -0.332 -0.0020 -0.0625 0.0830
C -0.028 -1.929 -2.945 -0.0714 0.0304 -0.0727
C -0.395 0.709 -4.232 0.0227 -0.3537 0.1566
N -0.295 2.533 -4.994 0.0067 0.3241 -0.1377
H 1.418 4.155 3.336 -0.0080 -0.0259 -0.0031
H -0.187 3.179 6.251 -0.0016 -0.0127 -0.0145
H -1.386 -3.719 0.728 0.0138 0.0468 -0.0314
H -2.758 -0.738 0.168 -0.0056 0.0025 -0.0230
H -1.555 -2.935 -4.184 0.0305 0.0015 0.0268
H 1.828 -2.747 -3.339 -0.0056 0.0084 0.0091